# Reaction enthalpies from bond strengths (computed, isolated molecules, 298.15 K, bond dissociation enthalpies in kJ/mol, machine-learned potential, ±2 kJ/mol)

CC=CCN(C)C + hydrogen chloride, Cl -> CN(C)CCl + propene, C=CC: ΔH 12.4 kJ/mol
  broken: C-C in CC=CCN(C)C 389.1, Cl-H in hydrogen chloride, Cl 431.1
  formed: C-Cl in CN(C)CCl 342.6, C-H in propene, C=CC 465.2

O=C(CCO)CC1CC1 + hydrogen peroxide, OO -> O=C(CO)CCO + hydroxycyclopropane, OC1CC1: ΔH -208.1 kJ/mol
  broken: C-C in O=C(CCO)CC1CC1 386.8, O-O in hydrogen peroxide, OO 209.5
  formed: C-O in O=C(CO)CCO 374.8, C-O in hydroxycyclopropane, OC1CC1 429.6

NCC=CC(N)C=O + methane, C -> acetaldehyde, CC=O + NCC=CCN: ΔH 19.8 kJ/mol
  broken: C-C in NCC=CC(N)C=O 259.7, C-H in methane, C 438.0
  formed: C-C in acetaldehyde, CC=O 353.0, C-H in NCC=CCN 324.9

N#Cc1ccccc1S + bromine, BrBr -> N#Cc1cccc(Br)c1S + hydrogen bromide, Br: ΔH -38.2 kJ/mol
  broken: C-H in N#Cc1ccccc1S 476.5, Br-Br in bromine, BrBr 192.5
  formed: C-Br in N#Cc1cccc(Br)c1S 342.5, H-Br in hydrogen bromide, Br 364.7

CCC1CCC1C=O + ammonia, N -> ethylamine, CCN + formylcyclobutane, O=CC1CCC1: ΔH 52.1 kJ/mol
  broken: C-C in CCC1CCC1C=O 377.4, N-H in ammonia, N 448.6
  formed: C-N in ethylamine, CCN 356.1, C-H in formylcyclobutane, O=CC1CCC1 417.8

C#CN(C(=O)O)C(F)F + ammonia, N -> NC(F)F + C#CNC(=O)O: ΔH -16.1 kJ/mol
  broken: C-N in C#CN(C(=O)O)C(F)F 350.7, N-H in ammonia, N 448.6
  formed: C-N in NC(F)F 418.8, N-H in C#CNC(=O)O 396.6